Geometry (computed, isolated molecules, Å, at the energy minimum):

17
C5H10FN
H -1.63 -0.57 -0.15
C 0.14 -0.49 -1.29
H -0.75 0.06 2.76
H -0.88 1.82 2.65
C -0.57 -0.46 0.04
H -2.13 0.79 1.96
H -0.63 1.68 0.16
C 1.59 -0.90 -1.24
H 0.18 -0.20 -3.14
N -0.46 -0.16 -2.35
H 2.15 -0.26 -0.55
H 1.67 -1.93 -0.90
C -1.06 0.88 2.12
H -0.24 -1.30 0.65
F 2.18 -0.80 -2.48
C -0.32 0.85 0.79
H 0.75 0.98 0.97
SMILES: CCCC(=N)CF

20
C4H9BrN2O3S
H -3.59 -1.96 0.05
O 3.28 1.67 -0.26
H -1.34 -2.11 -0.72
C 0.71 2.08 -0.47
O -0.76 -0.04 1.57
O 1.99 0.33 -1.92
H 0.71 2.50 0.53
Br -3.35 0.30 -0.96
H 2.74 -0.84 0.63
H -0.22 1.54 -0.67
H 0.79 -1.60 -0.67
S 2.08 0.98 -0.64
H 1.60 0.17 1.55
H -3.03 -0.76 1.27
H 0.87 2.85 -1.22
N 0.71 -1.15 0.23
N -1.56 -1.62 0.13
C -2.89 -1.17 0.28
C -0.55 -0.86 0.70
C 1.80 -0.30 0.59
SMILES: CS(=O)(=O)CNC(=O)NCBr

25
C11H12ClN
C 0.42 0.37 -1.14
C -0.07 0.59 0.17
H -2.26 2.21 -0.17
H -0.10 -5.04 0.43
N -0.36 -3.00 1.07
H -0.70 -3.16 2.00
C -0.36 -0.49 0.99
H -0.65 1.92 1.70
H 1.79 2.25 1.31
H 0.88 3.76 1.16
C -0.28 2.00 0.68
H 1.44 2.92 -0.28
C 0.62 -0.90 -1.64
C -1.32 2.75 -0.15
H -0.74 -0.34 1.99
H -0.98 2.87 -1.18
C 0.33 -2.00 -0.82
C 0.41 -3.41 -0.98
H 0.64 1.23 -1.76
C -0.02 -4.00 0.18
Cl 0.94 -4.23 -2.39
C 1.04 2.78 0.72
H -1.50 3.74 0.26
C -0.16 -1.78 0.48
H 0.99 -1.05 -2.64
SMILES: CC(C)c1ccc2c(Cl)c[nH]c2c1

38
C13H18F3N3O
H 0.13 -0.73 2.82
C -0.58 -1.20 -3.23
N 1.99 -0.23 4.77
H 0.91 -1.58 0.65
H 0.13 0.69 4.68
H 3.72 -1.09 1.94
H -2.85 3.10 -2.10
F -2.48 0.36 -5.64
C 3.17 -0.49 3.94
H 0.99 -1.58 -1.83
C -2.10 0.59 -2.69
H 2.28 0.90 1.75
H 2.39 -2.01 2.62
C 2.82 -1.01 2.55
H 2.23 -0.70 -0.12
N 0.63 0.15 2.73
N 0.43 0.36 -0.05
O -3.19 1.29 -3.07
H 1.47 1.59 3.96
H 3.71 0.46 3.85
C -1.39 0.83 -1.53
H -3.90 1.94 -1.23
F -1.90 -1.71 -5.52
H 1.56 -1.11 5.03
C 1.36 -0.58 0.53
H -0.11 0.83 0.67
C 1.81 -0.08 1.89
F -3.72 -1.05 -4.59
H -0.27 -1.99 -3.89
H 3.82 -1.18 4.47
C 0.13 -0.97 -2.06
C -3.62 2.33 -2.21
C -0.26 0.06 -1.20
C 1.03 0.60 4.07
C -2.45 -0.71 -4.82
H -1.68 1.62 -0.86
C -1.69 -0.44 -3.56
H -4.50 2.76 -2.69
SMILES: COc1cc(NC[C@@H]2CCNCN2)ccc1C(F)(F)F

15
C5H6FN3
C 1.01 1.52 -0.10
H -0.64 -0.85 3.33
H 0.32 2.23 -0.56
H -0.90 -1.41 -2.21
C -0.36 -0.61 -0.32
C -0.54 -0.76 2.26
C 0.25 0.38 0.48
N -1.02 -1.63 0.22
N 0.15 0.29 1.80
H 1.56 2.02 0.69
N -1.12 -1.72 1.54
C -0.30 -0.59 -1.81
F -0.82 0.61 -2.28
H 0.72 -0.66 -2.17
H 1.69 1.19 -0.88
SMILES: Cc1ncnnc1CF

22
C9H9F2NO
F -3.03 2.91 0.59
H 2.21 -0.09 -0.47
H -1.63 -1.32 0.09
C -2.40 0.67 0.28
C -1.42 -0.31 0.40
C 0.97 -1.55 -1.49
H 2.59 -1.79 -0.14
N 1.14 -0.85 -2.63
C -0.15 0.01 0.89
H 0.47 -2.03 1.10
F 1.76 -0.79 2.03
H -3.38 0.45 -0.09
O 0.23 -2.52 -1.41
C 0.13 1.32 1.28
C -2.09 1.96 0.68
H 1.10 1.56 1.68
C 1.78 -1.08 -0.30
C 0.92 -1.05 0.95
H 1.69 -0.01 -2.67
H 0.61 -1.13 -3.44
H -0.65 3.32 1.49
C -0.85 2.31 1.18
SMILES: NC(=O)C[C@@H](F)c1ccc(F)cc1